Calculated positions (Å), relaxed molecules. Atoms in no particular order

16
C4H7BrF3N
H -1.294 0.922 0.676
C -0.394 0.395 0.355
N 0.360 -1.309 -1.275
H -1.582 -1.078 -0.598
Br -1.267 -1.563 2.242
H -1.091 0.230 -1.665
C 0.600 1.491 0.030
H 0.027 -2.035 -1.893
C 0.140 -0.442 1.507
F 0.791 2.307 1.074
H 0.487 0.172 2.330
F 0.176 2.250 -0.987
H 0.915 -1.117 1.168
F 1.804 1.012 -0.315
C -0.743 -0.443 -0.877
H 1.073 -0.794 -1.772

Bonds of each atom but hydrogen, with their lengths:
C2: H1 1.091, C7 1.515, C9 1.521, C15 1.530
N3: H8 1.010, C15 1.458, H16 1.010
Br5: C9 1.943
C7: C2 1.515, F10 1.339, F12 1.338, F14 1.341
C9: C2 1.521, Br5 1.943, H11 1.084, H13 1.082
F10: C7 1.339
F12: C7 1.338
F14: C7 1.341
C15: C2 1.530, N3 1.458, H4 1.089, H6 1.093

C2 [C@@H]: H1, C9, C7 clockwise seen from C15

SMILES: NC[C@@H](CBr)C(F)(F)F

Atoms in the order of the SMILES: N3, C15, C2, C9, Br5, C7, F14, F10, F12

27
C8H17NO
H 0.947 -1.562 -0.662
C 0.502 -0.789 1.296
H -1.176 0.511 1.675
H -1.376 -2.268 0.252
H 0.008 -1.686 1.666
H -2.899 1.155 0.051
H 0.830 1.840 1.322
H 2.626 -0.546 -2.076
H 2.216 -1.873 0.526
H 0.708 0.885 -1.576
C -0.510 0.260 0.830
C -2.052 -1.437 0.075
H 1.042 -0.367 2.147
N -1.318 -0.236 -0.289
C 0.279 1.510 0.437
H -2.896 0.332 -1.521
C -2.256 0.770 -0.758
C 2.231 0.107 -0.292
H 1.828 2.103 -0.962
H -0.379 2.334 0.169
H -2.709 -1.714 -0.748
C 1.262 1.211 -0.691
H -2.672 -1.294 0.975
H -1.734 1.610 -1.207
H 2.865 0.473 0.520
C 1.491 -1.134 0.185
O 3.139 -0.197 -1.342

Bonds of each atom but hydrogen, with their lengths:
C2: H5 1.089, C11 1.530, H13 1.093, C26 1.527
C11: C2 1.530, H3 1.105, N14 1.467, C15 1.530
C12: H4 1.086, N14 1.454, H21 1.089, H23 1.102
N14: C11 1.467, C12 1.454, C17 1.453
C15: H7 1.093, C11 1.530, H20 1.088, C22 1.526
C17: H6 1.103, N14 1.453, H16 1.088, H24 1.086
C18: C22 1.522, H25 1.093, C26 1.522, O27 1.421
C22: H10 1.094, C15 1.526, C18 1.522, H19 1.091
C26: H1 1.094, C2 1.527, H9 1.090, C18 1.522
O27: H8 0.961, C18 1.421

C18 [C@@H]: H25, O27, C22 clockwise seen from C26

SMILES: CN(C)[C@H]1CC[C@@H](O)CC1

Atoms in the order of the SMILES: C17, N14, C12, C11, C2, C26, C18, O27, C22, C15

25
C8H15FO
C 0.210 -0.216 0.590
H -1.970 -1.287 2.011
C -1.241 -0.327 0.166
O -1.630 -2.744 0.518
F 0.206 0.196 1.932
H 3.142 1.404 -0.156
H 0.251 0.299 -2.185
H 2.914 -0.251 0.414
C 1.198 0.225 -1.651
H 2.444 1.107 1.440
H -1.740 0.629 0.333
H 1.521 -0.818 -1.672
H -3.718 -2.720 0.917
C -1.941 -1.409 0.934
H 0.384 2.518 0.808
H -1.297 -0.566 -0.896
H 1.934 0.815 -2.197
H -3.217 -2.074 -0.729
H -0.446 2.202 -0.722
C 2.481 0.750 0.413
H 1.198 2.831 -0.728
C -2.957 -2.250 0.308
H 0.667 -1.210 0.580
C 0.516 2.155 -0.211
C 1.088 0.740 -0.217

Bonds of each atom but hydrogen, with their lengths:
C1: C3 1.516, F5 1.404, H23 1.094, C25 1.528
C3: C1 1.516, H11 1.091, C14 1.500, H16 1.090
O4: C14 1.432, C22 1.431
F5: C1 1.404
C9: H7 1.090, H12 1.092, H17 1.090, C25 1.528
C14: H2 1.084, C3 1.500, O4 1.432, C22 1.460
C20: H6 1.090, H8 1.091, H10 1.088, C25 1.529
C22: O4 1.431, H13 1.082, C14 1.460, H18 1.083
C24: H15 1.090, H19 1.090, H21 1.091, C25 1.526
C25: C1 1.528, C9 1.528, C20 1.529, C24 1.526

C1 [C@@H]: H23, F5, C3 clockwise seen from C25

SMILES: CC(C)(C)[C@@H](F)C[C@H]1CO1

Atoms in the order of the SMILES: C9, C25, C24, C20, C1, F5, C3, C14, C22, O4

27
C12H14S
H -3.111 0.446 -1.504
H -0.398 2.400 2.748
C 0.200 -0.215 -1.660
C -2.118 -0.496 -3.157
H 1.105 -0.108 -1.073
C 0.620 2.040 2.829
C -1.010 0.241 -1.136
H -3.024 -0.602 -3.737
C -2.166 0.094 -1.898
S 2.513 0.143 3.049
H -0.867 -1.400 -4.650
C -0.971 -0.223 1.298
H 2.970 -0.293 0.718
H -0.131 -1.154 2.965
C 0.890 0.738 2.674
C 0.255 -0.800 -2.918
H -1.987 1.401 0.362
C -0.119 -0.275 2.329
C -0.907 -0.944 -3.670
H -1.657 -1.053 1.171
H 3.751 -1.443 1.820
H 2.023 -1.607 1.458
H -0.239 1.556 0.373
C 2.833 -0.899 1.610
C -1.054 0.845 0.246
H 1.201 -1.144 -3.313
H 1.399 2.748 3.071

Bonds of each atom but hydrogen, with their lengths:
C3: H5 1.084, C7 1.395, C16 1.388
C4: H8 1.081, C9 1.391, C19 1.389
C6: H2 1.083, C15 1.339, H27 1.080
C7: C3 1.395, C9 1.392, C25 1.509
C9: H1 1.083, C4 1.391, C7 1.392
S10: C15 1.769, C24 1.805
C12: C18 1.338, H20 1.084, C25 1.501
C15: C6 1.339, S10 1.769, C18 1.471
C16: C3 1.388, C19 1.392, H26 1.081
C18: C12 1.338, H14 1.085, C15 1.471
C19: C4 1.389, H11 1.082, C16 1.392
C24: S10 1.805, H13 1.087, H21 1.088, H22 1.086
C25: C7 1.509, C12 1.501, H17 1.092, H23 1.089

Double bonds: C6=C15, C12=C18
Aromatic bonds: C3:C7, C3:C16, C4:C9, C4:C19, C7:C9, C16:C19

C18=C12 Z: C15 and C25 on the same side

SMILES: C=C(/C=C\Cc1ccccc1)SC

Atoms in the order of the SMILES: C6, C15, C18, C12, C25, C7, C9, C4, C19, C16, C3, S10, C24

22
C8H10F2O2
O -0.597 2.126 -0.731
H 2.789 -1.310 0.030
C -0.423 1.058 0.129
F 0.361 -3.540 2.033
C -1.527 3.055 -0.379
O -2.197 2.985 0.613
C -1.576 4.147 -1.402
F 1.006 -4.744 0.326
H -1.007 1.096 1.036
C 0.672 -1.075 0.667
C 2.033 -1.722 0.681
H 0.957 0.149 -1.141
H -0.745 -3.815 0.408
H -2.329 4.873 -1.118
C 0.422 0.087 -0.200
H -0.601 4.624 -1.471
H 2.387 -2.108 1.624
C 0.883 -2.427 0.033
H 0.861 -2.467 -1.048
H -1.807 3.724 -2.377
H 0.145 -1.080 1.611
C 0.296 -3.635 0.677

Bonds of each atom but hydrogen, with their lengths:
O1: C3 1.382, C5 1.361
C3: O1 1.382, H9 1.079, C15 1.329
F4: C22 1.361
C5: O1 1.361, O6 1.199, C7 1.497
O6: C5 1.199
C7: C5 1.497, H14 1.084, H16 1.088, H20 1.088
F8: C22 1.363
C10: C11 1.507, C15 1.471, C18 1.508, H21 1.081
C11: H2 1.079, C10 1.507, H17 1.079, C18 1.496
C15: C3 1.329, C10 1.471, H12 1.084
C18: C10 1.508, C11 1.496, H19 1.082, C22 1.489
C22: F4 1.361, F8 1.363, H13 1.090, C18 1.489

Double bonds: C3=C15, C5=O6

C3=C15 E: O1 and C10 on opposite sides

SMILES: CC(=O)O/C=C/[C@@H]1C[C@H]1C(F)F

Atoms in the order of the SMILES: C7, C5, O6, O1, C3, C15, C10, C11, C18, C22, F4, F8

17
C7H8O2
O -2.275 0.881 0.334
H -2.801 -1.021 0.871
H 3.956 -1.682 -0.192
H 0.509 0.906 1.010
H 1.363 1.504 -1.234
C -1.969 -0.341 1.030
H -0.826 -1.382 -0.475
H -1.884 -0.116 2.093
C 3.126 -1.065 -0.430
C -1.147 1.407 -0.199
C 1.040 0.484 -1.027
C 0.032 0.501 0.114
C -0.649 -0.819 0.442
H 0.556 0.116 -1.933
H -0.082 -1.444 1.128
C 2.193 -0.358 -0.715
O -1.139 2.431 -0.818

Bonds of each atom but hydrogen, with their lengths:
O1: C6 1.439, C10 1.354
C6: O1 1.439, H2 1.086, H8 1.090, C13 1.522
C9: H3 1.061, C16 1.205
C10: O1 1.354, C12 1.519, O17 1.197
C11: H5 1.090, C12 1.523, H14 1.091, C16 1.461
C12: H4 1.093, C10 1.519, C11 1.523, C13 1.521
C13: C6 1.522, H7 1.090, C12 1.521, H15 1.088
C16: C9 1.205, C11 1.461
O17: C10 1.197

Double bond: C10=O17
Triple bond: C9#C16

SMILES: C#CC[C@@H]1CCOC1=O

Atoms in the order of the SMILES: C9, C16, C11, C12, C13, C6, O1, C10, O17

21
C10H7NO3
O -0.454 -2.333 -1.275
C -0.511 -0.593 0.994
C -0.672 0.250 2.084
H -0.511 3.246 0.491
O -0.829 3.720 2.805
H 1.511 -2.078 -0.528
C -0.135 -0.957 -1.449
H -0.231 1.728 -1.466
C -0.662 1.621 1.869
H -0.531 -1.665 1.124
C 2.125 -2.750 -3.664
C -0.342 -0.063 -0.285
C 0.925 -1.985 -1.435
H -0.805 -0.132 3.084
C -0.349 1.318 -0.472
H 2.609 -3.058 -4.558
C -0.505 2.174 0.609
N -0.832 2.517 3.020
H -0.408 -0.554 -2.418
O -0.966 2.005 4.121
C 1.570 -2.406 -2.652

Bonds of each atom but hydrogen, with their lengths:
O1: C7 1.423, C13 1.431
C2: C3 1.387, H10 1.080, C12 1.395
C3: C2 1.387, C9 1.388, H14 1.079
O5: N18 1.222
C7: O1 1.423, C12 1.482, C13 1.477, H19 1.084
C9: C3 1.388, C17 1.385, N18 1.469
C11: H16 1.062, C21 1.204
C12: C2 1.395, C7 1.482, C15 1.394
C13: O1 1.431, H6 1.084, C7 1.477, C21 1.440
C15: H8 1.082, C12 1.394, C17 1.388
C17: H4 1.078, C9 1.385, C15 1.388
N18: O5 1.222, C9 1.469, O20 1.222
O20: N18 1.222
C21: C11 1.204, C13 1.440

Double bond: O5=N18
Triple bond: C11#C21
Aromatic bonds: C2:C3, C2:C12, C3:C9, C9:C17, C12:C15, C15:C17

SMILES: C#C[C@@H]1O[C@H]1c1ccc([N+](=O)[O-])cc1

Atoms in the order of the SMILES: C11, C21, C13, O1, C7, C12, C15, C17, C9, N18, O5, O20, C3, C2

20
C6H13P
H 0.565 1.574 2.428
H -0.004 -1.612 -2.582
H 0.781 -0.610 3.656
H -1.198 -2.145 -1.382
H -1.725 -1.238 -2.800
C -0.928 -1.343 -2.066
H 0.191 2.252 -2.101
C 0.120 0.662 2.022
H 1.602 -0.577 -0.890
H -0.633 -1.216 2.796
H 0.785 0.818 -2.963
H -0.862 1.418 -3.245
C 0.810 -0.140 -0.284
H 2.039 -0.196 1.397
P -0.754 0.231 -1.132
C -0.148 -0.314 3.167
H -0.796 0.135 3.917
C -0.087 1.275 -2.492
H -0.815 0.944 1.541
C 1.059 0.081 1.014

Bonds of each atom but hydrogen, with their lengths:
C6: H2 1.092, H4 1.088, H5 1.089, P15 1.839
C8: H1 1.093, C16 1.528, H19 1.089, C20 1.495
C13: H9 1.089, P15 1.817, C20 1.340
P15: C6 1.839, C13 1.817, C18 1.840
C16: H3 1.091, C8 1.528, H10 1.089, H17 1.088
C18: H7 1.088, H11 1.091, H12 1.090, P15 1.840
C20: C8 1.495, C13 1.340, H14 1.088

Double bond: C13=C20

C20=C13 Z: C8 and P15 on the same side

SMILES: CC/C=C\P(C)C

Atoms in the order of the SMILES: C16, C8, C20, C13, P15, C18, C6